Conformers of C=Cc1cc2ccc(C(=O)O)cc2o1, computed (gas phase, atoms numbered as in the SMILES, hydrogens last, ±0.4 kJ/mol)

conformer: shape | energy above the lowest (kJ/mol)
1: C1-C2-C3-C4 180°; C7-C8-C9-O10 -1°; C8-C9-O11-H21 180° | 0.00
2: C1-C2-C3-C4 180°; C7-C8-C9-O10 179°; C8-C9-O11-H21 180° | 0.23
3: C1-C2-C3-C4 0°; C7-C8-C9-O10 0°; C8-C9-O11-H21 180° | 6.65
4: C1-C2-C3-C4 1°; C7-C8-C9-O10 180°; C8-C9-O11-H21 180° | 6.97
5: C1-C2-C3-C4 -178°; C7-C8-C9-O10 21°; C8-C9-O11-H21 9° | 26.35